**Computed reaction thermochemistry (isolated molecules, 298.15 K, ±3 kJ/mol)**

reaction	heat of reaction (kJ/mol)
CCC=Cc1cccc(N)c1 + C=CC=C → CCC1CC=CCC1c1cccc(N)c1	-154.5
CCC=Cc1cccc(N)c1 + Cl → CCCC(Cl)c1cccc(N)c1	-51.9
CCC=Cc1cccc(N)c1 + Cl → CCC(Cl)Cc1cccc(N)c1	-60.4
CCC=Cc1cccc(N)c1 + ClCl → CCC=Cc1ccc(Cl)c(N)c1 + Cl	-128.5
Sc1ccnc(-c2ccccc2)c1 + ClCl → Sc1ccnc(-c2ccccc2Cl)c1 + Cl	-113.9
Sc1ccnc(-c2ccccc2)c1 + ClCl → Sc1ccnc(-c2ccccc2)c1Cl + Cl	-107.8
Sc1ccnc(-c2ccccc2)c1 + O[N+](=O)[O-] → O=[N+]([O-])c1c(S)ccnc1-c1ccccc1 + O	-95.3
Sc1ccnc(-c2ccccc2)c1 + O[N+](=O)[O-] → O=[N+]([O-])c1cccc(-c2cc(S)ccn2)c1 + O	-129.0
CC#CCSSC + [H][H] → CC#CCS + CS	-15.4
CC#CCSSC + ClCl → CC#CC(Cl)SSC + Cl	-109.6
CC#CCSSC + C → C#CCSSC + CC	30.7
CC#CCSSC + [H][H] → CC=CCSSC	-171.1